Reaction enthalpies from bond strengths, calculated (isolated molecules, 298.15 K, bond dissociation enthalpies in kJ/mol, ±2 kJ/mol)

CC(=Cc1ccc(N)cc1)C(=O)O + N (ammonia) -> NC(=O)O + CC=Cc1ccc(N)cc1
Broken: C-C in CC(=Cc1ccc(N)cc1)C(=O)O 425.9, N-H in N (ammonia) 448.6
Formed: C-N in NC(=O)O 435.2, C-H in CC=Cc1ccc(N)cc1 451.0
ΔH = 874.5 - 886.2 = -11.7 kJ/mol